# Computed isomers (isolated molecules, 298.15 K)

## C10H17NO (±0.9 kJ/mol)

isomer	relative enthalpy (kJ/mol)
C=CC[C@@H](C=C)OC/C=C/CN	0
C=CC[C@@H](C=C)OC/C=C\CN	2

## C7H7F4N5O3S2 (±1.3 kJ/mol)

isomer	relative enthalpy (kJ/mol)
NS(=O)(=O)[C@@H](S)C(=O)N(/C=C\F)c1nncn1C(F)(F)F	0
NS(=O)(=O)[C@@H](S)C(=O)N(/C=C/F)c1nncn1C(F)(F)F	6

## C12H13NO5 (±3 kJ/mol)

isomer	relative enthalpy (kJ/mol)
CC(=O)OCC(=O)OC(=O)Cc1ccc(N)cc1	0
CC(=O)NCC(=O)OC(=O)COc1ccccc1	42

## C10H13NO (±0.9 kJ/mol)

isomer	relative enthalpy (kJ/mol)
CC/C=C/[C@@H](O)c1ccncc1	0
CC/C=C\[C@@H](O)c1ccncc1	7

## C10H12Cl2O2 (±3 kJ/mol)

isomer	relative enthalpy (kJ/mol)
O[C@@H](CCl)[C@@H](O)Cc1ccc(Cl)cc1	0
CO[C@@](O)(CCCl)c1ccc(Cl)cc1	19
CO[C@@](O)(CCl)Cc1ccc(Cl)cc1	19
COC(Cl)(Cc1ccc(Cl)cc1)OC	58

## C4H11NOSi (±1.4 kJ/mol)

isomer	relative enthalpy (kJ/mol)
CC(=O)[SiH2]CCN	0
N[C@@H](C[SiH3])[C@@H]1CO1	110
COC[C@@H]1C[N@@]1[SiH3]	115
CN(C)[C@@H]1O[C@@H]1[SiH3]	159

## C9H17NO3 (±2 kJ/mol)

isomer	relative enthalpy (kJ/mol)
CC(C)(C)[C@@H]1CN(C(=O)O)CCO1	0
CC(C)(C)N1CCO[C@@H](C(=O)O)C1	69
CC(=O)ON1CCO[C@@H](C(C)C)C1	199

## C13H19FN4OS (±4 kJ/mol)

isomer	relative enthalpy (kJ/mol)
CN(C)[C@@]1(CSc2ccncn2)[C@@H](C(N)=O)CC[C@@H]1F	0
CS[C@@]1(N(C)C)[C@@H](C)[C@H]2[C@@H]1Cc1ncnnc1[C@]2(O)F	147